**Enthalpies of homolysis (computed, isolated molecules, 298.15 K, ±0.6 kcal/mol)**

CC(=O)Nc1cccc(NC(C)=O)c1:

bond: radicals formed | enthalpy of homolysis (kcal/mol)
C-N: acetyl radical, C[C]=O + CC(=O)Nc1cccc([NH])c1 | 83.8
C-C: methyl radical, [CH3] + CC(=O)Nc1cccc(N[C]=O)c1 | 87.9
N-H: CC(=O)[N]c1cccc(NC(C)=O)c1 + hydrogen atom, [H] | 96.9
C-H: [CH2]C(=O)Nc1cccc(NC(C)=O)c1 + hydrogen atom, [H] | 97.9
C-N: CC([NH])=O + CC(=O)Nc1c[c]ccc1 | 110.6
C-H: CC(=O)Nc1c[c]cc(NC(C)=O)c1 + hydrogen atom, [H] | 112.8
C-H: CC(=O)Nc1[c]c(NC(C)=O)ccc1 + hydrogen atom, [H] | 113.3
C-H: CC(=O)Nc1[c]ccc(NC(C)=O)c1 + hydrogen atom, [H] | 113.7

CC(=O)Oc1cccc(-c2ccccc2)c1:

C-O: acetyl radical, C[C]=O + [O]c1cccc(-c2ccccc2)c1 | 76.6
C-C: methyl radical, [CH3] + O=[C]Oc1cccc(-c2ccccc2)c1 | 93.1
C-H: [CH2]C(=O)Oc1cccc(-c2ccccc2)c1 + hydrogen atom, [H] | 98.5
C-O: CC([O])=O + [c]1cccc(-c2ccccc2)c1 | 100.2
C-H: CC(=O)Oc1cccc(-c2c[c]ccc2)c1 + hydrogen atom, [H] | 112.6
C-H: CC(=O)Oc1cccc(-c2[c]cccc2)c1 + hydrogen atom, [H] | 112.9
C-H: CC(=O)Oc1c[c]cc(-c2ccccc2)c1 + hydrogen atom, [H] | 112.9
C-H: CC(=O)Oc1cccc(-c2cc[c]cc2)c1 + hydrogen atom, [H] | 113.0
C-H: CC(=O)Oc1[c]c(-c2ccccc2)ccc1 + hydrogen atom, [H] | 113.3
C-H: CC(=O)Oc1cc[c]c(-c2ccccc2)c1 + hydrogen atom, [H] | 113.3
C-H: CC(=O)Oc1[c]ccc(-c2ccccc2)c1 + hydrogen atom, [H] | 114.3
C-C: CC(=O)Oc1c[c]ccc1 + phenyl radical, [c]1ccccc1 | 118.4

CC(=O)Oc1cccc(C#N)c1:

C-O: acetyl radical, C[C]=O + N#Cc1cccc([O])c1 | 78.0
C-C: methyl radical, [CH3] + N#Cc1cccc(O[C]=O)c1 | 94.0
C-H: [CH2]C(=O)Oc1cccc(C#N)c1 + hydrogen atom, [H] | 98.7
C-O: CC([O])=O + N#Cc1c[c]ccc1 | 99.8
C-H: CC(=O)Oc1c[c]cc(C#N)c1 + hydrogen atom, [H] | 113.5
C-H: CC(=O)Oc1[c]ccc(C#N)c1 + hydrogen atom, [H] | 113.7
C-H: CC(=O)Oc1[c]c(C#N)ccc1 + hydrogen atom, [H] | 115.1
C-H: CC(=O)Oc1cc[c]c(C#N)c1 + hydrogen atom, [H] | 115.2
C-C: CC(=O)Oc1c[c]ccc1 + [C]#N | 133.1

CC(=O)Oc1cccc(C(N)=O)c1:

C-O: acetyl radical, C[C]=O + NC(=O)c1cccc([O])c1 | 77.0
C-C: methyl radical, [CH3] + NC(=O)c1cccc(O[C]=O)c1 | 94.0
C-H: [CH2]C(=O)Oc1cccc(C(N)=O)c1 + hydrogen atom, [H] | 98.5
C-N: CC(=O)Oc1cccc([C]=O)c1 + amino radical, [NH2] | 98.8
C-O: CC([O])=O + NC(=O)c1c[c]ccc1 | 100.5
C-C: CC(=O)Oc1c[c]ccc1 + N[C]=O | 101.1
C-H: CC(=O)Oc1[c]c(C(N)=O)ccc1 + hydrogen atom, [H] | 110.8
N-H: CC(=O)Oc1cccc(C([NH])=O)c1 + hydrogen atom, [H] | 111.1
C-H: CC(=O)Oc1cc[c]c(C(N)=O)c1 + hydrogen atom, [H] | 112.1
C-H: CC(=O)Oc1c[c]cc(C(N)=O)c1 + hydrogen atom, [H] | 113.1
C-H: CC(=O)Oc1[c]ccc(C(N)=O)c1 + hydrogen atom, [H] | 114.3